**Reaction enthalpies from bond strengths (computed, isolated molecules, 298.15 K, bond dissociation enthalpies in kJ/mol, machine-learned potential, ±3 kJ/mol)**

N=C(Cc1cccs1)c1ccc([N+](=O)[O-])cc1 + CCl (chloromethane) -> CC(=N)c1ccc([N+](=O)[O-])cc1 + ClCc1cccs1 (2-chloromethylthiophene): ΔH 0.5 kJ/mol
  broken: C-C in N=C(Cc1cccs1)c1ccc([N+](=O)[O-])cc1 308.3, C-Cl in CCl (chloromethane) 349.7
  formed: C-C in CC(=N)c1ccc([N+](=O)[O-])cc1 371.7, C-Cl in ClCc1cccs1 (2-chloromethylthiophene) 285.8

O=C(CCO)Nc1cccc(O)c1 + C (methane) -> CCCO (1-propanol) + O=CNc1cccc(O)c1: ΔH 47.1 kJ/mol
  broken: C-C in O=C(CCO)Nc1cccc(O)c1 378.2, C-H in C (methane) 438.0
  formed: C-C in CCCO (1-propanol) 375.3, C-H in O=CNc1cccc(O)c1 393.8